Acidities, computed (gas phase, 298.15 K, ±0.4 kcal/mol):

O=C(O)CNCCl:

ion formed	atom	deprotonation enthalpy (kcal/mol)
O=C([O-])CNCCl	O	333.4

O=C(O)CNCF:

ion formed	atom	deprotonation enthalpy (kcal/mol)
O=C([O-])CNCF	O	337.2
O=C(O)[CH-]NCF	C	364.4